# Bond dissociation enthalpies, computed (gas phase, 298.15 K, ±0.5 kcal/mol)

## C#CCC1NC1C(N)=O

{"bond": "C-H", "radicals_formed": "[C]#CCC1NC1C(N)=O + hydrogen atom ([H])", "bond_dissociation_enthalpy_kcal_per_mol": 133.5}
{"bond": "C-C", "radicals_formed": "[C]#C + [CH2]C1NC1C(N)=O", "bond_dissociation_enthalpy_kcal_per_mol": 122.4}
{"bond": "N-H", "radicals_formed": "C#CCC1NC1C([NH])=O + hydrogen atom ([H])", "bond_dissociation_enthalpy_kcal_per_mol": 113.4}
{"bond": "C-H", "radicals_formed": "C#CC[C]1NC1C(N)=O + hydrogen atom ([H])", "bond_dissociation_enthalpy_kcal_per_mol": 104.4}
{"bond": "C-H", "radicals_formed": "C#CCC1N[C]1C(N)=O + hydrogen atom ([H])", "bond_dissociation_enthalpy_kcal_per_mol": 104.0}
{"bond": "C-N", "radicals_formed": "C#CCC1NC1[C]=O + amino radical ([NH2])", "bond_dissociation_enthalpy_kcal_per_mol": 101.7}
{"bond": "N-H", "radicals_formed": "C#CCC1[N]C1C(N)=O + hydrogen atom ([H])", "bond_dissociation_enthalpy_kcal_per_mol": 98.6}
{"bond": "C-C", "radicals_formed": "C#CCC1[CH]N1 + N[C]=O", "bond_dissociation_enthalpy_kcal_per_mol": 96.5}
{"bond": "C-H", "radicals_formed": "C#C[CH]C1NC1C(N)=O + hydrogen atom ([H])", "bond_dissociation_enthalpy_kcal_per_mol": 87.0}
{"bond": "C-C", "radicals_formed": "C#C[CH2] + NC(=O)C1[CH]N1", "bond_dissociation_enthalpy_kcal_per_mol": 86.7}

## C#CCC1NC1CC#N

{"bond": "C-H", "radicals_formed": "[C]#CCC1NC1CC#N + hydrogen atom ([H])", "bond_dissociation_enthalpy_kcal_per_mol": 133.5}
{"bond": "C-C", "radicals_formed": "[C]#C + [CH2]C1NC1CC#N", "bond_dissociation_enthalpy_kcal_per_mol": 122.5}
{"bond": "C-C", "radicals_formed": "C#CCC1NC1[CH2] + [C]#N", "bond_dissociation_enthalpy_kcal_per_mol": 118.0}
{"bond": "C-H", "radicals_formed": "C#CCC1N[C]1CC#N + hydrogen atom ([H])", "bond_dissociation_enthalpy_kcal_per_mol": 104.5}
{"bond": "C-H", "radicals_formed": "C#CC[C]1NC1CC#N + hydrogen atom ([H])", "bond_dissociation_enthalpy_kcal_per_mol": 103.8}
{"bond": "N-H", "radicals_formed": "C#CCC1[N]C1CC#N + hydrogen atom ([H])", "bond_dissociation_enthalpy_kcal_per_mol": 97.8}
{"bond": "C-H", "radicals_formed": "C#CCC1NC1[CH]C#N + hydrogen atom ([H])", "bond_dissociation_enthalpy_kcal_per_mol": 90.7}
{"bond": "C-C", "radicals_formed": "C#CCC1[CH]N1 + [CH2]C#N", "bond_dissociation_enthalpy_kcal_per_mol": 90.0}
{"bond": "C-H", "radicals_formed": "C#C[CH]C1NC1CC#N + hydrogen atom ([H])", "bond_dissociation_enthalpy_kcal_per_mol": 87.1}
{"bond": "C-C", "radicals_formed": "C#C[CH2] + N#CCC1[CH]N1", "bond_dissociation_enthalpy_kcal_per_mol": 86.1}